Conformers (computed, isolated molecules, atoms numbered as in the SMILES, hydrogens last, from a machine-learned potential, ±0.4 kJ/mol):

C=C[C@H](O)O/C=C/O

conformer	shape	relative energy (kJ/mol)
1	C1-C2-C3-O4 -18°; C2-C3-O4-H13 -52°; C2-C3-O5-C6 -171°; C3-O5-C6-C7 135°; C6-C7-O8-H16 1°	0.00
2	C1-C2-C3-O4 -15°; C2-C3-O4-H13 -56°; C2-C3-O5-C6 -164°; C3-O5-C6-C7 -17°; C6-C7-O8-H16 -2°	1.57
3	C1-C2-C3-O4 -107°; C2-C3-O4-H13 -52°; C2-C3-O5-C6 -171°; C3-O5-C6-C7 139°; C6-C7-O8-H16 1°	3.51
4	C1-C2-C3-O4 -18°; C2-C3-O4-H13 -53°; C2-C3-O5-C6 -170°; C3-O5-C6-C7 143°; C6-C7-O8-H16 165°	3.67
5	C1-C2-C3-O4 -108°; C2-C3-O4-H13 -54°; C2-C3-O5-C6 -165°; C3-O5-C6-C7 -17°; C6-C7-O8-H16 -3°	5.33

N#CCC[C@H](N)C(=O)O

conformer	shape	relative energy (kJ/mol)
1	C2-C3-C4-C5 -63°; C3-C4-C5-N6 -60°; C4-C5-N6-H15 160°; C4-C5-C7-O8 107°; C5-C7-O9-H17 178°	0.00
2	C2-C3-C4-C5 63°; C3-C4-C5-N6 -73°; C4-C5-N6-H15 -33°; C4-C5-C7-O8 -37°; C5-C7-O9-H17 -4°; hydrogen bond O9-H···N6 1.90 Å	4.61
3	C2-C3-C4-C5 -64°; C3-C4-C5-N6 -62°; C4-C5-N6-H15 171°; C4-C5-C7-O8 20°; C5-C7-O9-H17 -177°	5.68
4	C2-C3-C4-C5 67°; C3-C4-C5-N6 -171°; C4-C5-N6-H15 34°; C4-C5-C7-O8 -75°; C5-C7-O9-H17 4°; hydrogen bond O9-H···N6 1.91 Å	6.02
5	C2-C3-C4-C5 74°; C3-C4-C5-N6 56°; C4-C5-N6-H15 101°; C4-C5-C7-O8 128°; C5-C7-O9-H17 175°; hydrogen bond N6-H···O8 2.18 Å	6.81

Cc1ccc(F)c2c(CCO)[nH]c(NC(=O)N3CCCOC3)c12

conformer	shape	relative energy (kJ/mol)
1	C7-C8-C9-C10 103°; C8-C9-C10-O11 60°; C9-C10-O11-H33 -95°; N12-C13-N14-C15 40°; C13-N14-C15-O16 -151°; hydrogen bond O11-H···O21 1.88 Å	0.00
2	C7-C8-C9-C10 -117°; C8-C9-C10-O11 -63°; C9-C10-O11-H33 125°; N12-C13-N14-C15 -41°; C13-N14-C15-O16 124°; hydrogen bond O11-H···O21 1.94 Å; hydrogen bond N12-H···O11 2.19 Å	0.89
3	C7-C8-C9-C10 -134°; C8-C9-C10-O11 -67°; C9-C10-O11-H33 171°; N12-C13-N14-C15 -8°; C13-N14-C15-O16 4°; hydrogen bond N12-H···O11 2.19 Å; hydrogen bond N12-H···O16 2.03 Å	12.86
4	C7-C8-C9-C10 -137°; C8-C9-C10-O11 -64°; C9-C10-O11-H33 -73°; N12-C13-N14-C15 1°; C13-N14-C15-O16 2°; hydrogen bond N12-H···O11 2.23 Å; hydrogen bond N12-H···O16 2.03 Å	15.94

CC(C)c1c(NO[Si](C)(C)CO)cnc2occc12

conformer	shape	relative energy (kJ/mol)
1	C1-C2-C4-C5 -122°; C4-C5-N6-O7 -75°; C5-N6-O7-Si8 161°; N6-O7-Si8-C9 65°; O7-Si8-C11-O12 61°	0.00
2	C1-C2-C4-C5 -118°; C4-C5-N6-O7 177°; C5-N6-O7-Si8 -120°; N6-O7-Si8-C9 166°; O7-Si8-C11-O12 -73°	2.52
3	C1-C2-C4-C5 57°; C4-C5-N6-O7 164°; C5-N6-O7-Si8 127°; N6-O7-Si8-C9 70°; O7-Si8-C11-O12 73°	6.90
4	C1-C2-C4-C5 -115°; C4-C5-N6-O7 173°; C5-N6-O7-Si8 121°; N6-O7-Si8-C9 -62°; O7-Si8-C11-O12 -53°	9.31
5	C1-C2-C4-C5 -124°; C4-C5-N6-O7 -57°; C5-N6-O7-Si8 -117°; N6-O7-Si8-C9 -68°; O7-Si8-C11-O12 -69°	12.54